Calculated conformers of CC(=O)N[C@H]1CCC=C1N(C)C (gas phase, atoms numbered as in the SMILES, hydrogens last, ±0.4 kJ/mol)

conformer	shape	energy above the lowest (kJ/mol)
1	C1-C2-N4-C5 176°; C2-N4-C5-C6 128°; C8-C9-N10-C11 -8°	0.0
2	C1-C2-N4-C5 -179°; C2-N4-C5-C6 76°; C8-C9-N10-C11 -131°	0.1
3	C1-C2-N4-C5 -177°; C2-N4-C5-C6 120°; C8-C9-N10-C11 8°	2.3
4	C1-C2-N4-C5 0°; C2-N4-C5-C6 87°; C8-C9-N10-C11 -134°	12.2
5	C1-C2-N4-C5 -171°; C2-N4-C5-C6 -56°; C8-C9-N10-C11 -3°	13.7